A relaxed molecule: computed positions (Å); atoms in no particular order

atom x y z
H1 -1.048 -1.988 -2.182
H2 -2.186 0.071 -1.412
C3 -1.158 2.098 0.088
H4 -2.123 0.938 3.897
H5 -1.771 2.547 -0.696
O6 1.354 -2.626 -1.775
C7 -0.450 0.875 -0.431
C8 0.890 0.643 -0.150
C9 -2.050 1.736 1.275
C10 0.829 -1.463 -1.308
H11 -0.431 2.848 0.399
H12 2.938 -3.849 -1.913
H13 2.582 -0.657 -0.341
C14 -0.518 -1.244 -1.606
H15 -0.568 -0.261 2.504
H16 3.363 -2.123 -1.918
C17 1.539 -0.515 -0.580
H18 -0.087 2.014 3.150
Br19 -3.004 3.349 1.872
Si20 -1.156 1.061 2.794
C21 -1.142 -0.090 -1.170
H22 1.450 1.376 0.420
H23 -2.841 1.058 0.959
C24 2.713 -2.881 -1.477
H25 2.879 -2.919 -0.400

SMILES: COc1ccc(C[C@@H]([SiH3])Br)cc1